Calculated bond dissociation enthalpies of N#CC1CCN=N1 (gas phase, 298.15 K, machine-learned potential, ±0.4 kcal/mol)

bond	radicals formed	bond dissociation enthalpy (kcal/mol)
C-C	[C]#N + [CH]1CCN=N1	102.2
C-H	N#CC1[CH]CN=N1 + hydrogen atom, [H]	99.8
C-H	N#CC1C[CH]N=N1 + hydrogen atom, [H]	86.8
C-H	N#C[C]1CCN=N1 + hydrogen atom, [H]	82.2